Effects of one substituent (calculated, gas phase, 298.15 K, ±0.5 kcal/mol):

Bond dissociation enthalpy

substituent	molecule	product	bond dissociation enthalpy (kcal/mol)
methylsulfonyl	CC(C[N+](=O)[O-])CS(C)(=O)=O	[CH2]C(C[N+](=O)[O-])CS(C)(=O)=O + [H]	102.6
tert-butyl	CC(C[N+](=O)[O-])CC(C)(C)C	[CH2]C(C[N+](=O)[O-])CC(C)(C)C + [H]	101.5
dimethylamino	CC(CN(C)C)C[N+](=O)[O-]	[CH2]C(CN(C)C)C[N+](=O)[O-] + [H]	102.6
benzyl	CC(CCc1ccccc1)C[N+](=O)[O-]	[CH2]C(CCc1ccccc1)C[N+](=O)[O-] + [H]	101.7
formyl	CC(CC=O)C[N+](=O)[O-]	[CH2]C(CC=O)C[N+](=O)[O-] + [H]	102.2
carboxy	CC(CC(=O)O)C[N+](=O)[O-]	[CH2]C(CC(=O)O)C[N+](=O)[O-] + [H]	102.4
acetoxy	CC(=O)OCC(C)C[N+](=O)[O-]	[CH2]C(COC(C)=O)C[N+](=O)[O-] + [H]	102.6
nitro	CC(C[N+](=O)[O-])C[N+](=O)[O-]	[CH2]C(C[N+](=O)[O-])C[N+](=O)[O-] + [H]	102.7
carbamoyl	CC(CC(N)=O)C[N+](=O)[O-]	[CH2]C(CC(N)=O)C[N+](=O)[O-] + [H]	102.3
phenyl	CC(Cc1ccccc1)C[N+](=O)[O-]	[CH2]C(Cc1ccccc1)C[N+](=O)[O-] + [H]	102.2
vinyl	C=CCC(C)C[N+](=O)[O-]	[CH2]C(CC=C)C[N+](=O)[O-] + [H]	102.3
bromo	CC(CBr)C[N+](=O)[O-]	[CH2]C(CBr)C[N+](=O)[O-] + [H]	102.6
isopropyl	CC(C)CC(C)C[N+](=O)[O-]	[CH2]C(CC(C)C)C[N+](=O)[O-] + [H]	102.4
H	CC(C)C[N+](=O)[O-]	[CH2]C(C)C[N+](=O)[O-] + [H]	102.1
ethyl	CCCC(C)C[N+](=O)[O-]	[CH2]C(CCC)C[N+](=O)[O-] + [H]	101.7
acetyl	CC(=O)CC(C)C[N+](=O)[O-]	[CH2]C(CC(C)=O)C[N+](=O)[O-] + [H]	102.5
methoxy	COCC(C)C[N+](=O)[O-]	[CH2]C(COC)C[N+](=O)[O-] + [H]	102.3
amino	CC(CN)C[N+](=O)[O-]	[CH2]C(CN)C[N+](=O)[O-] + [H]	102.4
ethynyl	C#CCC(C)C[N+](=O)[O-]	C#CCC([CH2])C[N+](=O)[O-] + [H]	102.4
chloro	CC(CCl)C[N+](=O)[O-]	[CH2]C(CCl)C[N+](=O)[O-] + [H]	102.5
acetamido	CC(=O)NCC(C)C[N+](=O)[O-]	[CH2]C(CNC(C)=O)C[N+](=O)[O-] + [H]	102.2
trifluoromethyl	CC(C[N+](=O)[O-])CC(F)(F)F	[CH2]C(C[N+](=O)[O-])CC(F)(F)F + [H]	102.8
cyano	CC(CC#N)C[N+](=O)[O-]	[CH2]C(CC#N)C[N+](=O)[O-] + [H]	102.6
cyclopropyl	CC(CC1CC1)C[N+](=O)[O-]	[CH2]C(CC1CC1)C[N+](=O)[O-] + [H]	102.1
methyl	CCC(C)C[N+](=O)[O-]	[CH2]C(CC)C[N+](=O)[O-] + [H]	101.8
hydroxy	CC(CO)C[N+](=O)[O-]	[CH2]C(CO)C[N+](=O)[O-] + [H]	103.3
hydroxymethyl	CC(CCO)C[N+](=O)[O-]	[CH2]C(CCO)C[N+](=O)[O-] + [H]	101.7
aminomethyl	CC(CCN)C[N+](=O)[O-]	[CH2]C(CCN)C[N+](=O)[O-] + [H]	102.6
mercapto	CC(CS)C[N+](=O)[O-]	[CH2]C(CS)C[N+](=O)[O-] + [H]	102.3
methylthio	CSCC(C)C[N+](=O)[O-]	[CH2]C(CSC)C[N+](=O)[O-] + [H]	102.4
methoxycarbonyl	COC(=O)CC(C)C[N+](=O)[O-]	[CH2]C(CC(=O)OC)C[N+](=O)[O-] + [H]	102.3
fluoro	CC(CF)C[N+](=O)[O-]	[CH2]C(CF)C[N+](=O)[O-] + [H]	102.4

Deprotonation enthalpy

substituent	molecule	product	deprotonation enthalpy (kcal/mol)
dimethylphosphino	CP(C)C(=O)CCC(=O)O	CP(C)C(=O)[CH-]CC(=O)O	335.5
acetyl	CC(=O)C(=O)CCC(=O)O	CC(=O)C(=O)[CH-]CC(=O)O	330.6
methylthio	CSC(=O)CCC(=O)O	CSC(=O)[CH-]CC(=O)O	341.9
cyano	N#CC(=O)CCC(=O)O	N#CC(=O)[CH-]CC(=O)O	338.4
carboxy	O=C(O)CCC(=O)C(=O)O	O=C(O)C[CH-]C(=O)C(=O)O	321.1
propargyl	C#CCC(=O)CCC(=O)O	C#CCC(=O)[CH-]CC(=O)O	338.1
acetoxy	CC(=O)OC(=O)CCC(=O)O	CC(=O)OC(=O)[CH-]CC(=O)O	336.7
oxiranyl	O=C(O)CCC(=O)C1CO1	O=C(O)C[CH-]C(=O)C1CO1	338.5
amino	NC(=O)CCC(=O)O	NC(=O)[CH-]CC(=O)O	352.2
ethynyl	C#CC(=O)CCC(=O)O	C#CC(=O)[CH-]CC(=O)O	334.0
methoxy	COC(=O)CCC(=O)O	COC(=O)[CH-]CC(=O)O	351.3
hydroxy	O=C(O)CCC(=O)O	O=C(O)[CH-]CC(=O)O	351.2
bromo	O=C(O)CCC(=O)Br	O=C(Br)[CH-]CC(=O)O	333.1
H	O=CCCC(=O)O	O=C[CH-]CC(=O)O	339.2
cyanomethyl	N#CCC(=O)CCC(=O)O	N#CCC(=O)[CH-]CC(=O)O	348.2
methylsulfonyl	CS(=O)(=O)C(=O)CCC(=O)O	CS(=O)(=O)C(=O)[CH-]CC(=O)O	322.4
4-(trifluoromethyl)phenyl	O=C(O)CCC(=O)c1ccc(C(F)(F)F)cc1	O=C(O)C[CH-]C(=O)c1ccc(C(F)(F)F)cc1	331.1

Proton affinity

substituent	molecule	product	proton affinity (kcal/mol)
H	COC(=N)CC1CCC1	COC(=[NH2+])CC1CCC1	228.5
4-methoxyphenyl	COc1ccc(COC(=N)CC2CCC2)cc1	COc1ccc(COC(=[NH2+])CC2CCC2)cc1	233.5
bromo	N=C(CC1CCC1)OCBr	[NH2+]=C(CC1CCC1)OCBr	224.2
chloromethyl	N=C(CC1CCC1)OCCCl	[NH2+]=C(CC1CCC1)OCCCl	227.8
2-furyl	N=C(CC1CCC1)OCc1ccco1	[NH2+]=C(CC1CCC1)OCc1ccco1	232.0
carboxy	N=C(CC1CCC1)OCC(=O)O	[NH2+]=C(CC1CCC1)OCC(=O)O	226.4
4-nitrophenyl	N=C(CC1CCC1)OCc1ccc([N+](=O)[O-])cc1	[NH2+]=C(CC1CCC1)OCc1ccc([N+](=O)[O-])cc1	225.0
methoxycarbonyl	COC(=O)COC(=N)CC1CCC1	COC(=O)COC(=[NH2+])CC1CCC1	228.5